Computed positions (Å), relaxed molecules. Atoms in the order of the SMILES, hydrogens last

**COc1ccc(CC(OC(C)=O)OC(C)=O)cc1**

Bonds of each atom but hydrogen, with their lengths:
C1: O2 1.41, H19 1.09, H20 1.09, H21 1.09
O2: C1 1.41, C3 1.36
C3: O2 1.36, C4 1.40, C18 1.39
C4: C3 1.40, C5 1.38, H22 1.08
C5: C4 1.38, C6 1.40, H23 1.08
C6: C5 1.40, C7 1.50, C17 1.38
C7: C6 1.50, C8 1.51, H24 1.09, H25 1.09
C8: C7 1.51, O9 1.43, O13 1.41, H26 1.08
O9: C8 1.43, C10 1.35
C10: O9 1.35, C11 1.49, O12 1.21
C11: C10 1.49, H27 1.09, H28 1.09, H29 1.09
O12: C10 1.21
O13: C8 1.41, C14 1.36
C14: O13 1.36, C15 1.50, O16 1.20
C15: C14 1.50, H30 1.08, H31 1.09, H32 1.09
O16: C14 1.20
C17: C6 1.38, C18 1.40, H33 1.09
C18: C3 1.39, C17 1.40, H34 1.08

34
COc1ccc(CC(OC(C)=O)OC(C)=O)cc1
C 4.69 2.74 -1.07
O 4.31 1.41 -1.35
C 2.99 1.11 -1.28
C 2.65 -0.22 -1.55
C 1.33 -0.62 -1.50
C 0.31 0.29 -1.18
C -1.12 -0.15 -1.08
C -1.49 -0.52 0.34
O -2.88 -0.86 0.43
C -3.71 0.17 0.71
C -5.10 -0.32 0.94
O -3.34 1.32 0.74
O -0.79 -1.69 0.68
C -0.68 -1.94 2.01
C 0.11 -3.20 2.24
O -1.16 -1.24 2.86
C 0.66 1.60 -0.91
C 1.99 2.02 -0.95
H 5.77 2.78 -1.17
H 4.41 3.02 -0.05
H 4.23 3.44 -1.77
H 3.44 -0.91 -1.81
H 1.07 -1.65 -1.72
H -1.79 0.65 -1.38
H -1.32 -1.01 -1.72
H -1.28 0.27 1.04
H -5.76 0.53 1.08
H -5.11 -0.95 1.83
H -5.43 -0.93 0.10
H 1.08 -3.10 1.78
H 0.21 -3.37 3.31
H -0.40 -4.04 1.77
H -0.11 2.32 -0.65
H 2.23 3.05 -0.73

**COc1ccc(/C=N\CF)cc1**

Bonds of each atom but hydrogen, with their lengths:
C1: O2 1.41, H13 1.10, H14 1.08, H15 1.09
O2: C1 1.41, C3 1.35
C3: O2 1.35, C4 1.39, C12 1.40
C4: C3 1.39, C5 1.40, H16 1.08
C5: C4 1.40, C6 1.39, H17 1.08
C6: C5 1.39, C7 1.47, C11 1.40
C7: C6 1.47, N8 1.27, H18 1.10
N8: C7 1.27, C9 1.42
C9: N8 1.42, F10 1.37, H19 1.09, H20 1.09
F10: C9 1.37
C11: C6 1.40, C12 1.38, H21 1.09
C12: C3 1.40, C11 1.38, H22 1.07

C7=N8 Z: C6 and C9 on the same side

22
COc1ccc(/C=N\CF)cc1
C 3.09 0.53 2.18
O 1.77 0.99 2.39
C 0.83 0.60 1.50
C 1.08 -0.22 0.40
C 0.03 -0.56 -0.46
C -1.27 -0.11 -0.23
C -2.43 -0.41 -1.08
N -2.52 -0.76 -2.30
C -1.37 -0.89 -3.13
F -1.78 -0.83 -4.44
C -1.49 0.69 0.90
C -0.47 1.05 1.75
H 3.49 0.88 1.22
H 3.68 0.94 2.99
H 3.14 -0.56 2.21
H 2.07 -0.60 0.20
H 0.25 -1.22 -1.28
H -3.39 -0.30 -0.56
H -0.65 -0.08 -2.98
H -0.90 -1.86 -2.98
H -2.50 1.04 1.10
H -0.64 1.67 2.61

**CN(C)CCN=O**

Bonds of each atom but hydrogen, with their lengths:
C1: N2 1.46, H8 1.10, H9 1.08, H10 1.09
N2: C1 1.46, C3 1.46, C4 1.45
C3: N2 1.46, H11 1.10, H12 1.09, H13 1.10
C4: N2 1.45, C5 1.52, H14 1.10, H15 1.08
C5: C4 1.52, N6 1.48, H16 1.09, H17 1.10
N6: C5 1.48, O7 1.20
O7: N6 1.20

17
CN(C)CCN=O
C -0.30 -0.98 1.16
N 0.40 0.12 0.51
C 0.63 1.19 1.47
C -0.33 0.64 -0.63
C -0.39 -0.36 -1.77
N 0.99 -0.64 -2.22
O 1.27 -1.81 -2.21
H -1.32 -0.70 1.47
H -0.37 -1.83 0.49
H 0.26 -1.29 2.04
H 1.23 0.80 2.30
H 1.19 1.99 0.99
H -0.30 1.60 1.88
H -1.36 0.93 -0.36
H 0.18 1.53 -0.98
H -0.89 -1.29 -1.52
H -0.88 0.11 -2.63

**O=[N+]([O-])c1ccc(C/C(O)=C\S)cc1**

Bonds of each atom but hydrogen, with their lengths:
O1: N2 1.22
N2: O1 1.22, O3 1.23, C4 1.46
O3: N2 1.23
C4: N2 1.46, C5 1.38, C14 1.39
C5: C4 1.38, C6 1.39, H15 1.08
C6: C5 1.39, C7 1.39, H16 1.08
C7: C6 1.39, C8 1.51, C13 1.40
C8: C7 1.51, C9 1.49, H17 1.08, H18 1.09
C9: C8 1.49, O10 1.37, C11 1.34
O10: C9 1.37, H19 0.96
C11: C9 1.34, S12 1.75, H20 1.09
S12: C11 1.75, H21 1.34
C13: C7 1.40, C14 1.39, H22 1.08
C14: C4 1.39, C13 1.39, H23 1.08

C9=C11 E: O10 and S12 on opposite sides

23
O=[N+]([O-])c1ccc(C/C(O)=C\S)cc1
O -4.28 -1.93 0.31
N -3.63 -1.69 -0.70
O -3.93 -2.07 -1.83
C -2.41 -0.90 -0.56
C -1.65 -0.62 -1.68
C -0.49 0.13 -1.53
C -0.11 0.60 -0.28
C 1.17 1.39 -0.11
C 2.34 0.49 0.12
O 2.73 -0.11 -1.05
C 2.94 0.24 1.29
S 2.34 0.85 2.82
C -0.89 0.30 0.84
C -2.05 -0.45 0.71
H -1.97 -0.99 -2.64
H 0.11 0.35 -2.40
H 1.08 2.07 0.73
H 1.37 1.97 -1.01
H 3.43 -0.74 -0.86
H 3.78 -0.45 1.32
H 3.39 1.62 3.14
H -0.59 0.66 1.81
H -2.67 -0.69 1.56

**COC/C=C\C(=O)OCc1ccccc1**

Bonds of each atom but hydrogen, with their lengths:
C1: O2 1.41, H16 1.09, H17 1.10, H18 1.09
O2: C1 1.41, C3 1.41
C3: O2 1.41, C4 1.50, H19 1.10, H20 1.09
C4: C3 1.50, C5 1.34, H21 1.08
C5: C4 1.34, C6 1.47, H22 1.08
C6: C5 1.47, O7 1.21, O8 1.35
O7: C6 1.21
O8: C6 1.35, C9 1.44
C9: O8 1.44, C10 1.49, H23 1.10, H24 1.09
C10: C9 1.49, C11 1.39, C15 1.39
C11: C10 1.39, C12 1.39, H25 1.09
C12: C11 1.39, C13 1.39, H26 1.08
C13: C12 1.39, C14 1.40, H27 1.08
C14: C13 1.40, C15 1.39, H28 1.08
C15: C10 1.39, C14 1.39, H29 1.09

C4=C5 Z: C3 and C6 on the same side

29
COC/C=C\C(=O)OCc1ccccc1
C -2.06 -4.95 -2.84
O -0.80 -4.48 -2.42
C -0.91 -3.23 -1.78
C 0.47 -2.82 -1.37
C 0.82 -1.68 -0.75
C -0.17 -0.66 -0.39
O -1.36 -0.72 -0.59
O 0.42 0.39 0.22
C -0.48 1.44 0.62
C 0.32 2.49 1.31
C 0.87 3.55 0.59
C 1.63 4.52 1.23
C 1.85 4.44 2.60
C 1.30 3.38 3.33
C 0.54 2.42 2.68
H -2.51 -4.26 -3.56
H -2.74 -5.07 -1.99
H -1.90 -5.91 -3.32
H -1.35 -2.48 -2.45
H -1.57 -3.29 -0.91
H 1.24 -3.54 -1.61
H 1.85 -1.48 -0.50
H -0.98 1.83 -0.28
H -1.25 1.02 1.27
H 0.69 3.62 -0.48
H 2.05 5.34 0.66
H 2.44 5.19 3.10
H 1.47 3.32 4.39
H 0.11 1.60 3.25

**CC#CCC[C@H](Br)c1ccc([N+](=O)[O-])cc1**

Bonds of each atom but hydrogen, with their lengths:
C1: C2 1.46, H17 1.09, H18 1.09, H19 1.09
C2: C1 1.46, C3 1.20
C3: C2 1.20, C4 1.46
C4: C3 1.46, C5 1.53, H20 1.09, H21 1.09
C5: C4 1.53, C6 1.52, H22 1.09, H23 1.09
C6: C5 1.52, Br7 1.96, C8 1.50, H24 1.09
Br7: C6 1.96
C8: C6 1.50, C9 1.40, C16 1.39
C9: C8 1.40, C10 1.39, H25 1.08
C10: C9 1.39, C11 1.38, H26 1.07
C11: C10 1.38, N12 1.48, C15 1.39
N12: C11 1.48, O13 1.22, O14 1.22
O13: N12 1.22
O14: N12 1.22
C15: C11 1.39, C16 1.39, H27 1.07
C16: C8 1.39, C15 1.39, H28 1.08

C6 [C@H]: H24, Br7, C8 anticlockwise seen from C5

28
CC#CCC[C@H](Br)c1ccc([N+](=O)[O-])cc1
C -2.26 2.55 2.89
C -2.20 1.39 2.00
C -2.16 0.42 1.29
C -2.10 -0.74 0.40
C -2.09 -0.34 -1.08
C -0.93 0.59 -1.40
Br -1.04 1.11 -3.29
C 0.42 0.00 -1.10
C 1.20 0.57 -0.09
C 2.42 0.01 0.26
C 2.84 -1.12 -0.42
N 4.14 -1.72 -0.06
O 4.80 -1.16 0.80
O 4.47 -2.74 -0.65
C 2.09 -1.71 -1.43
C 0.87 -1.14 -1.76
H -3.18 3.11 2.73
H -2.22 2.24 3.93
H -1.43 3.23 2.70
H -2.96 -1.39 0.58
H -1.21 -1.32 0.63
H -3.02 0.16 -1.34
H -2.01 -1.24 -1.69
H -1.05 1.53 -0.86
H 0.84 1.44 0.43
H 3.04 0.43 1.03
H 2.47 -2.58 -1.93
H 0.28 -1.57 -2.56